Heats of reaction, computed (isolated molecules, 298.15 K, ±4 kJ/mol)

reaction	heat of reaction (kJ/mol)	Gibbs energy of reaction (kJ/mol)
CC(=O)Nc1cc2ccc(C3CC3)cc2o1 + nitric acid (O[N+](=O)[O-]) = CC(=O)Nc1cc2c([N+](=O)[O-])cc(C3CC3)cc2o1 + water (O)	-129	-122
CC(=O)Nc1cc2ccc(C3CC3)cc2o1 + hydrogen ([H][H]) = CC(=O)Nc1cc2ccc(C(C)C)cc2o1	-153	-120
CC(=O)Nc1cc2ccc(C3CC3)cc2o1 + methane (C) = ethane (CC) + O=CNc1cc2ccc(C3CC3)cc2o1	38	37
CC(=O)Nc1cc2ccc(C3CC3)cc2o1 + nitric acid (O[N+](=O)[O-]) = CC(=O)Nc1cc2ccc(C3CC3)c([N+](=O)[O-])c2o1 + water (O)	-104	-98
CC(=O)Nc1cc2ccc(C3CC3)cc2o1 + hydrogen ([H][H]) = CCCc1ccc2cc(NC(C)=O)oc2c1	-150	-117
CC(=O)Nc1cc2ccc(C3CC3)cc2o1 + chlorine (ClCl) = CC(=O)Nc1cc2c(Cl)cc(C3CC3)cc2o1 + hydrogen chloride (Cl)	-121	-119
CC(=O)Nc1cc2ccc(C3CC3)cc2o1 + chlorine (ClCl) = CC(=O)Nc1cc2ccc(C3CC3)c(Cl)c2o1 + hydrogen chloride (Cl)	-116	-114
CC(=O)Nc1cc2ccc(C3CC3)cc2o1 + water (O) = acetic acid (CC(=O)O) + Nc1cc2ccc(C3CC3)cc2o1	7	0
CC(=O)Nc1cc2ccc(C=O)cc2o1 + hydrogen cyanide (C#N) = CC(=O)Nc1cc2ccc(C(O)C#N)cc2o1	-31	14
CC(=O)Nc1cc2ccc(C=O)cc2o1 + methane (C) = formaldehyde (C=O) + CC(=O)Nc1cc2ccc(C)cc2o1	58	49
CC(=O)Nc1cc2ccc(C=O)cc2o1 + methanol (CO) = COC(O)c1ccc2cc(NC(C)=O)oc2c1	-31	21
CC(=O)Nc1cc2ccc(C=O)cc2o1 + hydrogen peroxide (OO) = CC(=O)Nc1cc2ccc(C(=O)O)cc2o1 + water (O)	-365	-359
CC(=O)Nc1cc2ccc(C=O)cc2o1 + chlorine (ClCl) = CC(=O)Nc1cc2ccc(C=O)c(Cl)c2o1 + hydrogen chloride (Cl)	-108	-106
CC(=O)Nc1cc2ccc(C=O)cc2o1 + water (O) = CC(=O)Nc1cc2ccc(C(O)O)cc2o1	-11	36
CC(=O)Nc1cc2ccc(C=O)cc2o1 + chlorine (ClCl) = O=Cc1ccc2cc(NC(=O)CCl)oc2c1 + hydrogen chloride (Cl)	-111	-106
CC(=O)Nc1cc2ccc(C=O)cc2o1 + chlorine (ClCl) = CC(=O)Nc1cc2c(Cl)cc(C=O)cc2o1 + hydrogen chloride (Cl)	-122	-120
CC(=O)Nc1cc2ccc(S(C)(=O)=O)cc2o1 + chlorine (ClCl) = CC(=O)Nc1cc2ccc(S(=O)(=O)CCl)cc2o1 + hydrogen chloride (Cl)	-98	-95
CC(=O)Nc1cc2ccc(S(C)(=O)=O)cc2o1 + chlorine (ClCl) = CC(=O)Nc1cc2c(Cl)cc(S(C)(=O)=O)cc2o1 + hydrogen chloride (Cl)	-119	-117
CC(=O)Nc1cc2ccc(S(C)(=O)=O)cc2o1 + chlorine (ClCl) = CC(=O)Nc1oc2cc(S(C)(=O)=O)ccc2c1Cl + hydrogen chloride (Cl)	-95	-91
CC(=O)Nc1cc2ccc(S(C)(=O)=O)cc2o1 + chlorine (ClCl) = CS(=O)(=O)c1ccc2cc(NC(=O)CCl)oc2c1 + hydrogen chloride (Cl)	-109	-104
CC(=O)Nc1cc2ccc(S(C)(=O)=O)cc2o1 + nitric acid (O[N+](=O)[O-]) = CC(=O)Nc1cc2ccc(S(C)(=O)=O)c([N+](=O)[O-])c2o1 + water (O)	-84	-77
CC(=O)Nc1cc2ccc(S(C)(=O)=O)cc2o1 + methane (C) = ethane (CC) + CS(=O)(=O)c1ccc2cc(NC=O)oc2c1	39	39
CC(=O)Nc1cc2ccc(S(C)(=O)=O)cc2o1 + water (O) = acetic acid (CC(=O)O) + CS(=O)(=O)c1ccc2cc(N)oc2c1	3	-3
CC(=O)Nc1cc2ccc(S(C)(=O)=O)cc2o1 + nitric acid (O[N+](=O)[O-]) = CC(=O)Nc1oc2cc(S(C)(=O)=O)ccc2c1[N+](=O)[O-] + water (O)	-115	-107
CC(=O)Nc1cc2ccccc2o1 + nitric acid (O[N+](=O)[O-]) = CC(=O)Nc1cc2cccc([N+](=O)[O-])c2o1 + water (O)	-113	-107
CC(=O)Nc1cc2ccccc2o1 + chlorine (ClCl) = O=C(CCl)Nc1cc2ccccc2o1 + hydrogen chloride (Cl)	-110	-105
CC(=O)Nc1cc2ccccc2o1 + methane (C) = ethane (CC) + O=CNc1cc2ccccc2o1	38	38
CC(=O)Nc1cc2ccccc2o1 + chlorine (ClCl) = CC(=O)Nc1cc2ccc(Cl)cc2o1 + hydrogen chloride (Cl)	-121	-119
CC(=O)Nc1cc2ccccc2o1 + nitric acid (O[N+](=O)[O-]) = CC(=O)Nc1oc2ccccc2c1[N+](=O)[O-] + water (O)	-122	-114
CC(=O)Nc1cc2ccccc2o1 + chlorine (ClCl) = CC(=O)Nc1cc2c(Cl)cccc2o1 + hydrogen chloride (Cl)	-123	-121
CC(=O)Nc1cc2ccccc2o1 + water (O) = acetic acid (CC(=O)O) + Nc1cc2ccccc2o1	6	0
CC(=O)Nc1ccc2cc(Br)oc2c1 + nitric acid (O[N+](=O)[O-]) = CC(=O)Nc1ccc2cc(Br)oc2c1[N+](=O)[O-] + water (O)	-104	-95
CC(=O)Nc1ccc2cc(Br)oc2c1 + chlorine (ClCl) = O=C(CCl)Nc1ccc2cc(Br)oc2c1 + hydrogen chloride (Cl)	-113	-107
CC(=O)Nc1ccc2cc(Br)oc2c1 + hydrogen chloride (Cl) = CC(=O)Nc1ccc2cc(Cl)oc2c1 + hydrogen bromide (Br)	3	3
CC(=O)Nc1ccc2cc(Br)oc2c1 + water (O) = acetic acid (CC(=O)O) + Nc1ccc2cc(Br)oc2c1	7	1
CC(=O)Nc1ccc2cc(Br)oc2c1 + nitric acid (O[N+](=O)[O-]) = CC(=O)Nc1ccc2c([N+](=O)[O-])c(Br)oc2c1 + water (O)	-106	-99
CC(=O)Nc1ccc2cc(Br)oc2c1 + methane (C) = ethane (CC) + O=CNc1ccc2cc(Br)oc2c1	36	36
CC(=O)Nc1ccc2cc(Br)oc2c1 + chlorine (ClCl) = CC(=O)Nc1ccc2c(Cl)c(Br)oc2c1 + hydrogen chloride (Cl)	-110	-107
CC(=O)Nc1ccc2cc(Br)oc2c1 + chlorine (ClCl) = CC(=O)Nc1cc2oc(Br)cc2cc1Cl + hydrogen chloride (Cl)	-124	-121
CC(=O)Nc1ccc2cc(C#N)oc2c1 + water (O) = acetic acid (CC(=O)O) + N#Cc1cc2ccc(N)cc2o1	4	-1
CC(=O)Nc1ccc2cc(C#N)oc2c1 + chlorine (ClCl) = N#Cc1cc2ccc(NC(=O)CCl)cc2o1 + hydrogen chloride (Cl)	-112	-106
CC(=O)Nc1ccc2cc(C#N)oc2c1 + nitric acid (O[N+](=O)[O-]) = CC(=O)Nc1cc([N+](=O)[O-])c2cc(C#N)oc2c1 + water (O)	-120	-114
CC(=O)Nc1ccc2cc(C#N)oc2c1 + chlorine (ClCl) = CC(=O)Nc1ccc2c(Cl)c(C#N)oc2c1 + hydrogen chloride (Cl)	-107	-105
CC(=O)Nc1ccc2cc(C#N)oc2c1 + water (O) = CC(=O)Nc1ccc2cc(C(N)=O)oc2c1	-95	-49
CC(=O)Nc1ccc2cc(C#N)oc2c1 + chlorine (ClCl) = CC(=O)Nc1ccc2cc(C#N)oc2c1Cl + hydrogen chloride (Cl)	-114	-110
CC(=O)Nc1ccc2cc(C#N)oc2c1 + methane (C) = hydrogen cyanide (C#N) + CC(=O)Nc1ccc2cc(C)oc2c1	12	10
CC(=O)Nc1ccc2cc(C#N)oc2c1 + nitric acid (O[N+](=O)[O-]) = CC(=O)Nc1ccc2c([N+](=O)[O-])c(C#N)oc2c1 + water (O)	-96	-90
CC(=O)Nc1ccc2cc(C(C)(C)C)oc2c1 + methane (C) = CC(=O)Nc1ccc2cc(C)oc2c1 + isobutane (CC(C)C)	20	10
CC(=O)Nc1ccc2cc(C(C)(C)C)oc2c1 + water (O) = acetic acid (CC(=O)O) + CC(C)(C)c1cc2ccc(N)cc2o1	9	3
CC(=O)Nc1ccc2cc(C(C)(C)C)oc2c1 + chlorine (ClCl) = CC(C)(C)c1cc2ccc(NC(=O)CCl)cc2o1 + hydrogen chloride (Cl)	-114	-108
CC(=O)Nc1ccc2cc(C(C)(C)C)oc2c1 + methane (C) = ethane (CC) + CC(=O)Nc1ccc2cc(C(C)C)oc2c1	22	16
CC(=O)Nc1ccc2cc(C(C)(C)C)oc2c1 + chlorine (ClCl) = CC(=O)Nc1cc(Cl)c2cc(C(C)(C)C)oc2c1 + hydrogen chloride (Cl)	-124	-122
CC(=O)Nc1ccc2cc(C(C)(C)C)oc2c1 + nitric acid (O[N+](=O)[O-]) = CC(=O)Nc1ccc2c([N+](=O)[O-])c(C(C)(C)C)oc2c1 + water (O)	-106	-97
CC(=O)Nc1ccc2cc(C(C)(C)C)oc2c1 + chlorine (ClCl) = CC(=O)Nc1ccc2cc(C(C)(C)CCl)oc2c1 + hydrogen chloride (Cl)	-118	-115
CC(=O)Nc1ccc2cc(C(C)(C)C)oc2c1 + chlorine (ClCl) = CC(=O)Nc1ccc2cc(C(C)(C)C)oc2c1Cl + hydrogen chloride (Cl)	-118	-115
CC(=O)Nc1ccc2cc(C(C)=O)oc2c1 + chlorine (ClCl) = CC(=O)Nc1ccc2c(Cl)c(C(C)=O)oc2c1 + hydrogen chloride (Cl)	-105	-103
CC(=O)Nc1ccc2cc(C(C)=O)oc2c1 + chlorine (ClCl) = CC(=O)Nc1cc2oc(C(C)=O)cc2cc1Cl + hydrogen chloride (Cl)	-123	-120
CC(=O)Nc1ccc2cc(C(C)=O)oc2c1 + nitric acid (O[N+](=O)[O-]) = CC(=O)Nc1cc([N+](=O)[O-])c2cc(C(C)=O)oc2c1 + water (O)	-122	-115
CC(=O)Nc1ccc2cc(C(C)=O)oc2c1 + hydroxylamine (NO) = CC(=O)Nc1ccc2cc(C(C)=NO)oc2c1 + water (O)	-45	-36
CC(=O)Nc1ccc2cc(C(C)=O)oc2c1 + hydrogen ([H][H]) = CC(=O)Nc1ccc2cc(C(C)O)oc2c1	-53	-15
CC(=O)Nc1ccc2cc(C(C)=O)oc2c1 + methane (C) = ethane (CC) + CC(=O)c1cc2ccc(NC=O)cc2o1	37	36
CC(=O)Nc1ccc2cc(C(C)=O)oc2c1 + nitric acid (O[N+](=O)[O-]) = CC(=O)Nc1cc2oc(C(C)=O)cc2cc1[N+](=O)[O-] + water (O)	-123	-115